**Conformers (computed, gas phase, atoms numbered as in the SMILES, hydrogens last, ±0.1 kcal/mol)**

**CC(=O)CCCC(C)C**

{"conformer": "1", "shape": "C1-C2-C4-C5 -168°; C2-C4-C5-C6 72°; C4-C5-C6-C7 -173°; C5-C6-C7-C8 174°", "relative_energy_kcal_per_mol": 0.00}
{"conformer": "2", "shape": "C1-C2-C4-C5 -169°; C2-C4-C5-C6 71°; C4-C5-C6-C7 177°; C5-C6-C7-C8 62°", "relative_energy_kcal_per_mol": 0.00}
{"conformer": "3", "shape": "C1-C2-C4-C5 -180°; C2-C4-C5-C6 179°; C4-C5-C6-C7 175°; C5-C6-C7-C8 62°", "relative_energy_kcal_per_mol": 0.14}
{"conformer": "4", "shape": "C1-C2-C4-C5 177°; C2-C4-C5-C6 -174°; C4-C5-C6-C7 -60°; C5-C6-C7-C8 -58°", "relative_energy_kcal_per_mol": 0.52}
{"conformer": "5", "shape": "C1-C2-C4-C5 -155°; C2-C4-C5-C6 88°; C4-C5-C6-C7 -64°; C5-C6-C7-C8 171°", "relative_energy_kcal_per_mol": 0.69}

**CC(C)(C)[C@@H]1CCC[C@@](C(=O)O)(C(C)(C)C)N[C@@H]1C(F)(F)F**

{"conformer": "1", "shape": "C1-C2-C5-C6 -145°; C8-C9-C10-O11 38°; C9-C10-O12-H39 -178°; C8-C9-C13-C14 -170°; N17-C18-C19-F20 -53°", "relative_energy_kcal_per_mol": 0.00}
{"conformer": "2", "shape": "C1-C2-C5-C6 164°; C8-C9-C10-O11 -158°; C9-C10-O12-H39 177°; C8-C9-C13-C14 169°; N17-C18-C19-F20 -66°", "relative_energy_kcal_per_mol": 1.16}
{"conformer": "3", "shape": "C1-C2-C5-C6 -51°; C8-C9-C10-O11 22°; C9-C10-O12-H39 179°; C8-C9-C13-C14 169°; N17-C18-C19-F20 62°", "relative_energy_kcal_per_mol": 1.88}
{"conformer": "4", "shape": "C1-C2-C5-C6 41°; C8-C9-C10-O11 65°; C9-C10-O12-H39 3°; C8-C9-C13-C14 77°; N17-C18-C19-F20 171°; hydrogen bond O12-H···N17 1.82 Å", "relative_energy_kcal_per_mol": 2.32}